## Bond strengths (computed, isolated molecules, 298.15 K, ±0.5 kcal/mol)

### CSc1cccnc1Cl

| bond | radicals formed | bond dissociation enthalpy (kcal/mol) |
| --- | --- | --- |
| C-H | CSc1c[c]cnc1Cl + [H] | 113.9 |
| C-H | CSc1[c]ccnc1Cl + [H] | 113.1 |
| C-H | CSc1cc[c]nc1Cl + [H] | 108.5 |
| C-H | [CH2]Sc1cccnc1Cl + [H] | 95.5 |
| C-Cl | CSc1[c]nccc1 + [Cl] | 90.3 |
| C-S | C[S] + Clc1[c]cccn1 | 86.3 |
| C-S | [CH3] + [S]c1cccnc1Cl | 68.5 |

### CC(=O)NC1CC(=O)N(Br)C1

| bond | radicals formed | bond dissociation enthalpy (kcal/mol) |
| --- | --- | --- |
| N-H | CC(=O)[N]C1CC(=O)N(Br)C1 + [H] | 108.0 |
| C-H | [CH2]C(=O)NC1CC(=O)N(Br)C1 + [H] | 98.5 |
| C-N | C[C]=O + [NH]C1CC(=O)N(Br)C1 | 96.8 |
| C-H | CC(=O)NC1[CH]C(=O)N(Br)C1 + [H] | 96.6 |
| C-N | CC([NH])=O + O=C1C[CH]CN1Br | 94.9 |
| C-H | CC(=O)NC1[CH]N(Br)C(=O)C1 + [H] | 94.7 |
| C-H | CC(=O)N[C]1CC(=O)N(Br)C1 + [H] | 93.8 |
| C-C | [CH3] + O=[C]NC1CC(=O)N(Br)C1 | 89.5 |
| Br-N | CC(=O)NC1C[N]C(=O)C1 + [Br] | 54.8 |

### CCCC(=N)CC

| bond | radicals formed | bond dissociation enthalpy (kcal/mol) |
| --- | --- | --- |
| C-H | [CH2]CC(=N)CCC + [H] | 101.8 |
| C-H | [CH2]CCC(=N)CC + [H] | 101.5 |
| C-H | C[CH]CC(=N)CC + [H] | 99.1 |
| N-H | CCCC(=[N])CC + [H] | 90.1 |
| C-C | [CH3] + [CH2]CC(=N)CC | 89.6 |
| C-H | CC[CH]C(=N)CC + [H] | 89.5 |
| C-H | C[CH]C(=N)CCC + [H] | 88.7 |
| C-C | [CH2]CC + CC[C]=N | 87.2 |
| C-C | CCC[C]=N + [CH2]C | 86.9 |
| C-C | [CH2]C(=N)CCC + [CH3] | 80.6 |
| C-C | [CH2]C + [CH2]C(=N)CC | 79.7 |

### O=CCSCF

| bond | radicals formed | bond dissociation enthalpy (kcal/mol) |
| --- | --- | --- |
| C-F | [CH2]SCC=O + [F] | 105.0 |
| C-H | O=CCS[CH]F + [H] | 97.1 |
| C-H | O=[C]CSCF + [H] | 90.5 |
| C-H | O=C[CH]SCF + [H] | 85.8 |
| C-C | [CH]=O + [CH2]SCF | 77.2 |
| C-S | O=CC[S] + [CH2]F | 76.0 |
| C-S | [CH2]C=O + FC[S] | 66.7 |